Tautomeric equilibria, calculated (gas phase, 298.15 K, ±0.9 kcal/mol)

tautomer A: tautomer B | ΔH (A to B) (kcal/mol) | ΔG (A to B) (kcal/mol)
- CC(=O)c1cc(Sc2nc(N)cc(C)c2F)cc(C)c1SC#N: C=C(O)c1cc(Sc2[nH]c(=N)cc(C)c2F)cc(C)c1SC#N | 26.8 | 28.1
- CC(=O)c1cc(Sc2nc(N)cc(C)c2F)cc(C)c1SC#N: C=C(O)c1cc(Sc2nc(N)cc(C)c2F)cc(C)c1SC#N | 11.0 | 11.5
- CC(=O)c1cc(Sc2nc(N)cc(C)c2F)cc(C)c1SC#N: CC(=O)c1cc(Sc2[nH]c(=N)cc(C)c2F)cc(C)c1SC#N | 17.7 | 18.1
- CC(=O)c1ccc(B(O)O)c(C(=O)O)c1: C=C(O)c1ccc(B(O)O)c(C(=O)O)c1 | 14.1 | 14.3
- CC(=O)c1ccc(C#N)c(C(=O)Oc2ccncc2)c1C(C)=O: C=C(O)c1ccc(C#N)c(C(=O)Oc2ccncc2)c1C(C)=O | 11.7 | 12.1
- CC(=O)c1ccc(C#N)c(C(=O)Oc2ccncc2)c1C(C)=O: C=C(O)c1ccc(C#N)c(C(=O)Oc2ccncc2)c1C(=C)O | 22.0 | 23.0
- CC(=O)c1ccc(C#N)c(C(=O)Oc2ccncc2)c1C(C)=O: C=C(O)c1c(C(C)=O)ccc(C#N)c1C(=O)Oc1ccncc1 | 11.1 | 11.4
- CC(=O)c1ccc(C(C)(Br)CO)c(NO)n1: C=C(O)c1ccc(C(C)(Br)CO)c(NO)n1 | 11.0 | 11.9
- CC(=O)c1ccc(C(C)(Br)CO)c(NO)n1: CC(=O)c1ccc(C(C)(Br)CO)c(=NO)[nH]1 | 2.5 | 2.5
- CC(=O)c1ccc(C(C)(Br)CO)c(NO)n1: C=C(O)C1C=CC(C(C)(Br)CO)=C(N=O)N1 | 49.3 | 49.5
- CC(=O)c1ccc(C(C)(Br)CO)c(NO)n1: C=C(O)C1=CCC(C(C)(Br)CO)=C(N=O)N1 | 45.4 | 45.8
- CC(=O)c1ccc(Oc2c(C)ccc3scnc23)cc1Cl: C=C(O)c1ccc(Oc2c(C)ccc3scnc23)cc1Cl | 11.7 | 11.6
- CC(=O)c1ccc2[nH]nnc2c1CC(c1nccs1)[Si](C)(C)C: C=C(O)C1C=CC2=NN=NC2=C1CC(c1nccs1)[Si](C)(C)C | 43.7 | 44.2
- CC(=O)c1ccc2[nH]nnc2c1CC(c1nccs1)[Si](C)(C)C: CC(O)=c1ccc2c(c1CC(c1nccs1)[Si](C)(C)C)N=NN=2 | 22.9 | 23.8
- CC(=O)c1ccc2[nH]nnc2c1CC(c1nccs1)[Si](C)(C)C: C=C(O)C1C=Cc2nn[nH]c2C1=CC(c1nccs1)[Si](C)(C)C | 32.4 | 32.3
- CC(=O)c1ccc2[nH]nnc2c1CC(c1nccs1)[Si](C)(C)C: CC(=O)C1C=Cc2n[nH]nc2C1=CC(c1nccs1)[Si](C)(C)C | 17.9 | 17.1
- CC(=O)c1cccc(C(F)(F)F)c1NCc1nc[nH]c1C#N: CC(=O)C1=CC=CC(C(F)(F)F)C1=NCc1[nH]cnc1C#N | 22.8 | 22.1
- CC(=O)c1cccc(C(F)(F)F)c1NCc1nc[nH]c1C#N: CC(=O)C1=CCC=C(C(F)(F)F)C1=NCc1[nH]cnc1C#N | 24.6 | 23.4
- CC(=O)c1cccc(C(F)(F)F)c1NCc1nc[nH]c1C#N: C=C(O)C1=CC=CC(C(F)(F)F)C1=NCc1nc[nH]c1C#N | 33.9 | 33.5
- CC(=O)c1cccc(C(F)(F)F)c1NCc1nc[nH]c1C#N: C=C(O)C1=CCC=C(C(F)(F)F)C1=NCc1nc[nH]c1C#N | 37.6 | 37.5
- CC(=O)c1cccc(C(N)=O)c1B(O)O: CC(=O)c1cccc(C(=N)O)c1B(O)O | 15.1 | 15.1
- CC(=O)c1cccc(C(N)=O)c1B(O)O: C=C(O)c1cccc(C(=N)O)c1B(O)O | 30.7 | 30.9
- CC(=O)c1cccc(C(N)=O)c1B(O)O: C=C(O)c1cccc(C(N)=O)c1B(O)O | 14.7 | 14.8
- CC(=O)c1cccc(C(N)=O)c1CN: C=C(O)c1cccc(C(N)=O)c1CN | 11.9 | 12.2
- CC(=O)c1cccc(C(N)=O)c1CN: CC(=O)c1cccc(C(=N)O)c1CN | 13.5 | 13.6
- CC(=O)c1cccc(C(N)=O)c1CN: C=C(O)c1cccc(C(=N)O)c1CN | 21.9 | 22.6
- CC(=O)c1cccc(CCNO)c1C(C)(C)C: C=C(O)c1cccc(CCNO)c1C(C)(C)C | 11.6 | 12.2
- CC(=O)c1cccc(NC(=O)Nc2cnn(C=CF)c2)c1: C=C(O)c1cccc(NC(O)=Nc2cnn(C=CF)c2)c1 | 26.0 | 26.8
- CC(=O)c1cccc(NC(=O)Nc2cnn(C=CF)c2)c1: CC(=O)c1cccc(NC(O)=Nc2cnn(C=CF)c2)c1 | 13.2 | 13.5
- CC(=O)c1cccc(NC(=O)Nc2cnn(C=CF)c2)c1: CC(=O)c1cccc(N=C(O)Nc2cnn(C=CF)c2)c1 | 12.8 | 13.2
- CC(=O)c1cccc(NC(=O)Nc2cnn(C=CF)c2)c1: C=C(O)c1cccc(N=C(O)Nc2cnn(C=CF)c2)c1 | 24.7 | 25.4
- CC(=O)c1cccc2c(Br)cnnc12: C=C(O)c1cccc2c(Br)cnnc12 | 7.8 | 8.7